# Calculated tautomeric equilibria (isolated molecules, 298.15 K, ±0.4 to 0.9 kcal/mol)

tautomer A: tautomer B; ΔH (A to B) (kcal/mol); ΔG (A to B) (kcal/mol)
C[Si](C)(C)C(=O)CC=C(O)B(O)O: C[Si](C)(C)C(=O)CCC(=O)B(O)O; -1.0; -1.4
C[Si](C)(C)C(O)=CC=C(O)B(O)O: C[Si](C)(C)C(=O)CCC(=O)B(O)O; -5.0; -4.4
C[Si](C)(C)C(O)=CCC(=O)B(O)O: C[Si](C)(C)C(=O)CCC(=O)B(O)O; -3.9; -4.5
N=c1[nH]ncn1C(=O)O: Nc1nncn1C(=O)O; 0.4; 0.2
N=C(O)c1cnc([N+](=O)[O-])nc1: NC(=O)c1cnc([N+](=O)[O-])nc1; -12.1; -12.6
C1=C2CSCN=C2C2=C(CC2)N1: c1nc2c(c3c1CSCN3)CC2; -12.6; -12.5
CCC(=N)C(O)OCS(C)(=O)=O: CCC(N)C(=O)OCS(C)(=O)=O; -17.2; -17.2
CCC(N)=C(O)OCS(C)(=O)=O: CCC(N)C(=O)OCS(C)(=O)=O; -22.9; -22.7
CC=C(N)C(O)OCS(C)(=O)=O: CCC(N)C(=O)OCS(C)(=O)=O; -18.2; -17.9
CC(O)=C(C)C=C(O)O: CC(=O)C(C)CC(=O)O; -31.5; -32.1
CC(=O)C(C)C=C(O)O: CC(=O)C(C)CC(=O)O; -22.3; -23.3
C=C(O)C(C)CC(=O)O: CC(=O)C(C)CC(=O)O; -12.4; -13.6
CC(O)=C(C)CC(=O)O: CC(=O)C(C)CC(=O)O; -10.4; -10.9
CC(C)CC(O)C=O: CC(C)CC(=O)CO; -4.4; -4.5
CC(C)C=C(O)CO: CC(C)CC(=O)CO; -12.2; -12.0
CC(C)CC(O)=CO: CC(C)CC(=O)CO; -9.9; -9.7
CNC(O)=NCC(F)(F)F: CNC(=O)NCC(F)(F)F; -15.7; -16.5
CN=C(O)NCC(F)(F)F: CNC(=O)NCC(F)(F)F; -17.0; -17.2
C#Cc1cc(C)cc(=N)[nH]1: C#Cc1cc(C)cc(N)n1; -12.9; -13.3
OC(=NC1CCC2CCCCCC2CNC1)C1CNC1: O=C(NC1CCC2CCCCCC2CNC1)C1CNC1; -15.2; -16.3
OC(NC1CCC2CCCCCC2CNC1)=C1CNC1: O=C(NC1CCC2CCCCCC2CNC1)C1CNC1; -29.3; -29.1
CC(O)=CC(C)(C)Cl: CC(=O)CC(C)(C)Cl; -11.1; -11.7
C=C(O)CC(C)(C)Cl: CC(=O)CC(C)(C)Cl; -11.1; -12.0
CC(C)(C)OC(O)C1=CC=CCC1=O: CC(C)(C)OC(O)c1ccccc1O; -19.3; -18.5